**Deprotonation enthalpies of OCC1CSCC1O, calculated (isolated molecules, 298.15 K, ±1.9 kJ/mol)**

ion formed,atom,deprotonation enthalpy (kJ/mol)
[O-]C1CSCC1CO,O,1472.9
[O-]CC1CSCC1O,O,1477.9